# Molecules heated until they break, 1.5 ps at each temperature, computed

| SMILES | first breaks at (K) | bonds broken | pieces |
| --- | --- | --- | --- |
| O=C(O)[SiH]1O[Si](C(=O)O)(C(=O)O)O[Si](C(=O)O)(C(=O)O)O1 | 2500 | C–O, C–Si and O–H | C4H6O12Si3 and CO (carbon monoxide) |
| Cc1ccc(SSc2ccc3c(c2)C2c4cc(C(=O)C5CCCCC5)ccc4C3(C)c3cc(C(F)(F)O/N=N/O)ccc32)cc1 | 3200 | C–F and 2 N–O | C36H31FO2S2, N2 (nitrogen), HO and F |
| C=Cc1ccc2ccc3c(C=C)cc(C=C)c4ccc1c2c34 | none up to 4000 | none | C22H16 |
| O=S(=O)(PNO)PNO | 2500 | 2 P–S | 2 PH3NO and SO2 (sulfur dioxide) |
| O=C(O)[SiH2]NC1COC(N[SiH2]C(=O)O)COC(N[SiH2]C(=O)O)CO1 | 3200 | C–C, 2 C–O, C–Si and N–Si | C7H16N3O6Si2, SiH3O, CH2O and CO (carbon monoxide) |
| C=C[SiH2]C#CC12CC(NNSC(=O)C3CC3)(C1)C2 | 2500 | C–C and N–S | C9H13N2Si, C3H5 and COS |
| FC(F)(F)BNN=NC12CC3(N=NNBC(F)(F)F)CC(N=NNBC(F)(F)F)(C1)CC(N=NNBC(F)(F)F)(C2)C3 | 2500 | 2 B–C, 3 C–N and 3 N–N | C11H14BF3N3, CH2BF3N, 2 CF3, 2 BH2N and 3 N2 (nitrogen) |
| C=C/C=C/SSOOC(SSO)(c1ccc(OC)cc1)C1CC1 | 1000 | C–S and O–O | C11H12O2, C4H5OS2 and HS2O |

SMILES,first breaks at (K),bonds broken,pieces
FC(F)(F)c1ccc2c(c1)C1(O[SiH2]SCl)c3ccc(N=NSOBr)cc3C2c2ccc([SiH2][SiH3])cc21,1000,Br–O,C21H17ClF3N2O2S2Si3 and Br
NC1CC(N)C1,none up to 4000,none,C4H10N2
CC(C)(S)C1CC(C(C)(C)S)CC(C(C)(C)S)C1,4000,"C–C, 2 C–H and C–S","C12H20S, C3H7S, HS and H2 (hydrogen)"
Cl/C=C/BC12CC(C1)C2,4000,"B–C, 4 C–C, C–Cl and 2 C–H","C3H5, C2H2BCl, C2H2 and H"
O=C(NS)SN=N[Si]1(N=NSC(=O)NS)O[Si](N=NSC(=O)NS)(N=NSC(=O)NS)O[Si](N=NSC(=O)NS)(N=NSC(=O)NS)O1,1800,4 N–S and 3 N–Si,"C3H6N9O6S6Si3, 3 CH2NOS2 and 3 N2 (nitrogen)"
[N-]=[N+]=NP1([SiH2][N+](=O)[O-])=N[PH](S)=NP(OO[SiH3])(C(=O)C23CC4CC(CC(C4)C2)C3)=N1,2500,"C–C, C–P, N–Si and O–O","C10H15, P3SiH4N7SO3, SiH3O and CO"
BrPN=NC1CC(c2ccccc2)CC(c2ccc([SiH2]SSc3ccccc3)cc2)C1,2500,C–N and N–P,"C24H25S2Si, PHBr and N2 (nitrogen)"
BrOOOOPc1cc(POOOOBr)c2c(POOOOBr)cc(POOOOBr)c(POOOOBr)c2c1,1000,Br–O and 10 O–O,"C10H8O7P5, BrO2, 4 O2 (oxygen), 3 BrO and Br"
CC(C)(CC(=O)O)c1ccc(C(C)(C)C(F)(F)F)cc1,4000,3 C–C and C–H,"C12H12O2, 2 CH3, CF3 and H"
CC(C)(C)SS(=O)(=O)SC(C)(C)C,2500,"C–H, C–S and 2 S–S","C4H9S, C4H8, SO2 (sulfur dioxide) and HS"
CNC(=O)C1COC([SiH2]C#CC2CCCCC2)COCCO1,4000,"2 C–C, C–H, 2 C–O, C–Si and Si–H","C8H12, C4H7NO2, C3H5OSi, CH2O and H"
N#CC#COC(=O)NNc1ccc2ccc3c(C45CC(/N=N/NC=O)(C4)C5)ccc4ccc1c2c43,2500,"2 C–C, C–O and N–H",C23H17N5O2 and C3HNO

| SMILES | first breaks at (K) | bonds broken | pieces |
| --- | --- | --- | --- |
| N#CC12CC(P3(SS[N+](=O)[O-])=NP(F)(OOC45CC([SiH3])(C4)C5)=N[PH](SC(=O)NS)=N3)(C1)C2 | 2500 | C–C, C–Si, N–S, O–O and P–S | C7H9FN5O2P3S2, C5H9OSi, NO2 and S2 |
| CC(C)(C)CC(C)(C)C | 3200 | 2 C–C and C–H | 2 C4H8, CH3 and H |
| ONSSC=CC12CC3(NN/C=C/C45CC6CC(CC(C6)C4)C5)CC(OOS/N=N/C(F)(F)F)(C1)CC(C1CC1)(C2)C3 | 1800 | C–N, N–S and O–O | C27H40N3O3S3, CF3 and N2 |
| O=S(=O)(N=NF)N=Nc1ccc(S)cc1 | 1800 | C–N, F–N and 2 N–S | C6H5S, SO2, 2 N2 and F |
| CC12CC(C#CC34CC(C(=O)OC(=O)NC(C)(C)C5CC5)(C3)C4)(C1)C2 | 3200 | 6 C–C, C–N and C–O | C13H15, C6H11, CHNO and CO2 |
| CC(C)(P[SiH3])P[Si]1(PC(C)(C)P[SiH3])O[Si](PC(C)(C)P[SiH3])(PC(C)(C)P[SiH3])O[Si](PC(C)(C)P[SiH3])(PC(C)(C)P[SiH3])O1 | 2500 | C–P, P–H and 2 P–Si | C12H46O3P9Si7, C3H9PSi, C3H8P2 and H3Si |
| CC(C)(NS)C1CCCC(C(C)(C)NS)C1 | 3200 | 3 C–C, 3 C–H, C–N and S–H | C7H14NS, C4H5, CH3, H2NS and H2 |
| C1CCC(N[SiH2]NNC(NN[SiH2]NC2CCCCC2)(NN[SiH2]NC2CCCCC2)NN[SiH2]NC2CCCCC2)CC1 | 3200 | C–C, C–N and N–N | C13H33N7Si2, C6H16N3Si and C6H15N2Si |
| N/C=C/OO[SiH2]C1COCCOC([SiH2]OO/C=C/N)CO1 | 1000 | 2 O–O | C6H14O5Si2 and 2 C2H4NO |
| CC(C)(C)CN(CC(C)(C)C)CC(C)(C)C | 3200 | C–C, C–H and C–N | C6H13N, C5H11, C4H8 and H |
| C=Cc1cc(C(=O)OC=O)c2ccc3cccc4ccc1c2c43 | 3200 | C=O, C–H and C–O | C19H12O2 and CO (carbon monoxide) |
| COc1c(C2CCCCC2)cc2ccc3cccc4ccc1c2c34 | 4000 | 3 C–C, 2 C–H and C–O | C19H13O, C3H6 and CH3 |